Tautomeric equilibria (calculated, gas phase, 298.15 K, from a machine-learned potential, ±0.6 kcal/mol)

| tautomer A | tautomer B | ΔH (A to B) (kcal/mol) | ΔG (A to B) (kcal/mol) |
| --- | --- | --- | --- |
| N=C(O)N1CCOC(N)C1 | NC(=O)N1CCOC(N)C1 | -15.1 | -15.3 |
| ON=CN=c1ncc(C(F)(F)S)c[nH]1 | ON=CNc1ncc(C(F)(F)S)cn1 | -17.6 | -17.8 |
| O=NCNc1ncc(C(F)(F)S)cn1 | ON=CNc1ncc(C(F)(F)S)cn1 | -22.5 | -21.9 |
| ONC=Nc1ncc(C(F)(F)S)cn1 | ON=CNc1ncc(C(F)(F)S)cn1 | -13.4 | -13.3 |
| O=NCN=c1ncc(C(F)(F)S)c[nH]1 | ON=CNc1ncc(C(F)(F)S)cn1 | -37.2 | -37.3 |
| C=C(O)Oc1cscc1CO | CC(=O)Oc1cscc1CO | -24.9 | -25.8 |